# Bond lengths and angles (computed, isolated molecules, atoms numbered as in the SMILES, hydrogens last)

## C=C[C@H](Br)OC/C=C\C(=O)OC

bond	length (Å)
C1=C2	1.330
C2-C3	1.482
C3-Br4	2.011
C3-O5	1.368
O5-C6	1.427
C6-C7	1.492
C7=C8	1.336
C8-C9	1.472
C9=O10	1.209
C9-O11	1.342
O11-C12	1.431
C1-H13	1.080
C1-H14	1.082
C2-H15	1.082
C3-H16	1.090
C6-H17	1.093
C6-H18	1.092
C7-H19	1.083
C8-H20	1.079
C12-H21	1.087
C12-H22	1.083
C12-H23	1.087

angle	value (degrees)
C1-C2-C3	122.3
C2-C3-Br4	107.5
C2-C3-O5	110.0
Br4-C3-O5	110.5
C3-O5-C6	114.0
O5-C6-C7	106.6
C6-C7-C8	126.3
C7-C8-C9	122.1
C8-C9-O10	125.3
C8-C9-O11	111.3
O10-C9-O11	123.4
C9-O11-C12	114.3

## O=C[C@H](CCO)C[N+](=O)[O-]

bond	length (Å)
O1=C2	1.206
C2-C3	1.514
C3-C4	1.531
C4-C5	1.513
C5-O6	1.423
C3-C7	1.519
C7-N8	1.491
N8=O9	1.223
N8-O10	1.221
C2-H11	1.102
C3-H12	1.096
C4-H13	1.091
C4-H14	1.092
C5-H15	1.092
C5-H16	1.092
O6-H17	0.958
C7-H18	1.084
C7-H19	1.085

angle	value (degrees)
O1-C2-C3	123.5
C2-C3-C4	112.7
C2-C3-C7	108.7
C4-C3-C7	114.5
C3-C4-C5	113.8
C4-C5-O6	106.8
C3-C7-N8	109.2
C7-N8-O9	117.9
C7-N8-O10	117.0
O9-N8-O10	125.1

## CC[C@](N)(O)c1ccc([N+](=O)[O-])cc1

bond	length (Å)
C1-C2	1.520
C2-C3	1.529
C3-N4	1.444
C3-O5	1.428
C3-C6	1.522
C6:C7	1.397
C7:C8	1.388
C8:C9	1.386
C9-N10	1.468
N10=O11	1.222
N10-O12	1.222
C9:C13	1.385
C13:C14	1.389
C14:C6	1.395
C1-H15	1.089
C1-H16	1.088
C1-H17	1.089
C2-H18	1.093
C2-H19	1.090
N4-H20	1.011
N4-H21	1.012
O5-H22	0.961
C7-H23	1.080
C8-H24	1.078
C13-H25	1.078
C14-H26	1.080

angle	value (degrees)
C1-C2-C3	114.5
C2-C3-N4	108.0
C2-C3-O5	105.2
C2-C3-C6	111.2
N4-C3-O5	113.1
N4-C3-C6	108.7
O5-C3-C6	110.6
C3-C6-C7	120.1
C3-C6-C14	120.6
C7-C6-C14	119.2
C6-C7-C8	120.7
C7-C8-C9	118.5
C8-C9-N10	118.9
C8-C9-C13	122.2

## CN(/C=C/N)CC#N

bond	length (Å)
C1-N2	1.449
N2-C3	1.412
C3=C4	1.337
C4-N5	1.407
N2-C6	1.447
C6-C7	1.482
C7#N8	1.157
C1-H9	1.088
C1-H10	1.098
C1-H11	1.088
C3-H12	1.084
C4-H13	1.080
N5-H14	1.009
N5-H15	1.008
C6-H16	1.089
C6-H17	1.089

angle	value (degrees)
C1-N2-C3	115.6
C1-N2-C6	112.6
C3-N2-C6	112.5
N2-C3-C4	126.0
C3-C4-N5	124.1
N2-C6-C7	113.2
C6-C7-N8	176.8

## CC(C)(C)N1CC[C@H](C(=O)OCCN)N1

bond	length (Å)
C1-C2	1.530
C2-C3	1.524
C2-C4	1.525
C2-N5	1.480
N5-C6	1.476
C6-C7	1.518
C7-C8	1.533
C8-C9	1.505
C9=O10	1.205
C9-O11	1.339
O11-C12	1.442
C12-C13	1.505
C13-N14	1.458
C8-N15	1.455
N15-N5	1.455
C1-H16	1.090
C1-H17	1.089
C1-H18	1.091
C3-H19	1.090
C3-H20	1.088
C3-H21	1.090
C4-H22	1.090
C4-H23	1.090
C4-H24	1.089
C6-H25	1.094
C6-H26	1.088
C7-H27	1.088
C7-H28	1.091
C8-H29	1.091
C12-H30	1.088
C12-H31	1.089
C13-H32	1.090
C13-H33	1.096
N14-H34	1.011
N14-H35	1.010
N15-H36	1.014

angle	value (degrees)
C1-C2-C3	109.3
C1-C2-C4	110.5
C1-C2-N5	113.0
C3-C2-C4	108.9
C3-C2-N5	107.3
C4-C2-N5	107.6
C2-N5-C6	114.6
C2-N5-N15	110.2
C6-N5-N15	107.9
N5-C6-C7	104.6
C6-C7-C8	100.1
C7-C8-C9	111.9
C7-C8-N15	104.2
C9-C8-N15	110.5